Conformers, calculated (isolated molecules, atoms numbered as in the SMILES, hydrogens last, ±0.4 kJ/mol):

C[C@H]1SN[C@H]2CCCC[C@@H]12:

conformer	shape	ΔE (kJ/mol)
1	N4 on C5 axial; C2 on C10 equatorial	0.00
2	differs in other angles	7.79
3	differs in other angles	9.95
4	differs in other angles	24.21

C[C@H]1SO[C@](O[C@@H](CF)CCO)(B(O)O)[C@@]1(C(N)=O)N(N)C(=O)O:

conformer	shape	ΔE (kJ/mol)
1	O4-C5-O6-C7 -49°; C5-O6-C7-C8 139°; O6-C7-C8-F9 59°; O6-C7-C10-C11 -58°; C7-C10-C11-O12 70°; hydrogen bond N21-H···O12 2.30 Å; hydrogen bond N21-H···O23 2.04 Å	0.00
2	O4-C5-O6-C7 -48°; C5-O6-C7-C8 96°; O6-C7-C8-F9 69°; O6-C7-C10-C11 178°; C7-C10-C11-O12 67°; hydrogen bond N21-H···O6 2.21 Å	31.81
3	O4-C5-O6-C7 -28°; C5-O6-C7-C8 174°; O6-C7-C8-F9 -65°; O6-C7-C10-C11 173°; C7-C10-C11-O12 75°; hydrogen bond O14-H···O19 2.20 Å; hydrogen bond O15-H···O4 2.19 Å	53.75
4	O4-C5-O6-C7 -23°; C5-O6-C7-C8 175°; O6-C7-C8-F9 -66°; O6-C7-C10-C11 163°; C7-C10-C11-O12 -57°; hydrogen bond O14-H···O6 2.12 Å; hydrogen bond N18-H···O14 2.08 Å	58.50